Deprotonation enthalpies (calculated, gas phase, 298.15 K, from a machine-learned potential, ±2 kJ/mol):

**O=C1OC(F)CC1F**

ion formed,atom,deprotonation enthalpy (kJ/mol)
O=C1OC(F)C[C-]1F,C,1508.0

**O=C1OC(F)CC1[N+](=O)[O-]**

ion formed,atom,deprotonation enthalpy (kJ/mol)
O=C1OC(F)C[C-]1[N+](=O)[O-],C,1366.2